Bond lengths and angles of O=C(N[C@@H]1C[C@H]2CCCCCC[C@@H]2O1)c1ccc(Cl)c(Cl)c1, computed (isolated molecules, atoms numbered as in the SMILES, hydrogens last):

bond	length (Å)
O1=C2	1.221
C2-N3	1.358
N3-C4	1.465
C4-C5	1.513
C5-C6	1.530
C6-C7	1.526
C7-C8	1.529
C8-C9	1.537
C9-C10	1.532
C10-C11	1.525
C11-C12	1.525
C12-C13	1.525
C13-O14	1.449
C2-C15	1.498
C15:C16	1.394
C16:C17	1.387
C17:C18	1.391
C18-Cl19	1.719
C18:C20	1.396
C20-Cl21	1.720
C20:C22	1.388
O14-C4	1.402
C22:C15	1.390
C13-C6	1.536

angle	value (degrees)
O1-C2-N3	122.2
O1-C2-C15	121.5
N3-C2-C15	116.2
C2-N3-C4	120.2
N3-C4-C5	111.6
N3-C4-O14	107.8
C5-C4-O14	105.7
C4-C5-C6	102.6
C5-C6-C7	111.4
C5-C6-C13	102.5
C7-C6-C13	115.3
C6-C7-C8	118.2
C7-C8-C9	115.0
C8-C9-C10	115.2